## Heats of reaction, computed (gas phase, 298.15 K, ±0.02 to 0.05 eV)

{"reaction": "CC(=O)Nc1nc(-c2ccccc2)c[nH]1 + C = CC + O=CNc1nc(-c2ccccc2)c[nH]1", "type": "exchange of groups with methane", "heat_of_reaction_ev": 0.413}
{"reaction": "CC(=O)Nc1nc(-c2ccccc2)c[nH]1 + ClCl = CC(=O)Nc1nc(-c2cccc(Cl)c2)c[nH]1 + Cl", "type": "chlorination of the aromatic ring", "heat_of_reaction_ev": -1.297}
{"reaction": "CC(=O)Nc1nc(-c2ccccc2)c[nH]1 + ClCl = CC(=O)Nc1nc(-c2ccccc2)c(Cl)[nH]1 + Cl", "type": "chlorination of the aromatic ring", "heat_of_reaction_ev": -1.099}
{"reaction": "CC(=O)Nc1nc(-c2ccccc2)c[nH]1 + ClCl = O=C(CCl)Nc1nc(-c2ccccc2)c[nH]1 + Cl", "type": "chlorination of a saturated carbon", "heat_of_reaction_ev": -1.118}
{"reaction": "CC(=O)Nc1nc(-c2ccccc2)c[nH]1 + O = CC(=O)O + Nc1nc(-c2ccccc2)c[nH]1", "type": "hydrolysis of the C(=O)-N bond", "heat_of_reaction_ev": 0.284}
{"reaction": "CC(=O)Nc1nc(-c2ccccc2)c[nH]1 + O[N+](=O)[O-] = CC(=O)Nc1nc(-c2ccccc2[N+](=O)[O-])c[nH]1 + O", "type": "nitration of the aromatic ring with nitric acid", "heat_of_reaction_ev": -1.126}
{"reaction": "CC(=O)Nc1nc(-c2ccccc2)c[nH]1 + O[N+](=O)[O-] = CC(=O)Nc1nc(-c2ccccc2)c([N+](=O)[O-])[nH]1 + O", "type": "nitration of the aromatic ring with nitric acid", "heat_of_reaction_ev": -1.138}
{"reaction": "CC(CF)CCN + ClCl = NCCC(CF)CCl + Cl", "type": "chlorination of a saturated carbon", "heat_of_reaction_ev": -1.251}
{"reaction": "CC(CF)CCN + ClCl = CC(Cl)(CF)CCN + Cl", "type": "chlorination of a saturated carbon", "heat_of_reaction_ev": -1.385}
{"reaction": "CC(CF)CCN + C = CC(C)CCN + CF", "type": "exchange of groups with methane", "heat_of_reaction_ev": 0.283}
{"reaction": "ClC1CNCCO1 + ClCl = ClC1NCCOC1Cl + Cl", "type": "chlorination of a saturated carbon", "heat_of_reaction_ev": -1.285}
{"reaction": "ClC1CNCCO1 + O = OC1CNCCO1 + Cl", "type": "exchange of chlorine for hydroxyl", "heat_of_reaction_ev": 0.042}
{"reaction": "ClC1CNCCO1 = C1=COCCN1 + Cl", "type": "loss of hydrogen chloride", "heat_of_reaction_ev": 0.581}
{"reaction": "ClC1CNCCO1 + ClCl = ClC1CNCC(Cl)O1 + Cl", "type": "chlorination of a saturated carbon", "heat_of_reaction_ev": -1.317}
{"reaction": "CN(CS(C)(=O)=O)C(=O)CCN + C = CCC(=O)N(C)CS(C)(=O)=O + CN", "type": "exchange of groups with methane", "heat_of_reaction_ev": 0.263}
{"reaction": "CN(CS(C)(=O)=O)C(=O)CCN + ClCl = CN(C(=O)CCN)C(Cl)S(C)(=O)=O + Cl", "type": "chlorination of a saturated carbon", "heat_of_reaction_ev": -1.049}
{"reaction": "CN(CS(C)(=O)=O)C(=O)CCN + O = CNCS(C)(=O)=O + NCCC(=O)O", "type": "hydrolysis of the C(=O)-N bond", "heat_of_reaction_ev": 0.271}
{"reaction": "CN(CS(C)(=O)=O)C(=O)CCN + ClCl = CS(=O)(=O)CN(CCl)C(=O)CCN + Cl", "type": "chlorination of a saturated carbon", "heat_of_reaction_ev": -1.241}
{"reaction": "CC(=O)CC(CCc1ccccc1)OC(C)=O + O = CC(=O)CC(O)CCc1ccccc1 + CC(=O)O", "type": "hydrolysis of the C(=O)-O bond", "heat_of_reaction_ev": 0.043}
{"reaction": "CC(=O)CC(CCc1ccccc1)OC(C)=O + ClCl = CC(=O)CC(CCc1ccccc1)OC(=O)CCl + Cl", "type": "chlorination of a saturated carbon", "heat_of_reaction_ev": -1.034}
{"reaction": "CC(=O)CC(CCc1ccccc1)OC(C)=O + ClCl = CC(=O)CC(Cl)(CCc1ccccc1)OC(C)=O + Cl", "type": "chlorination of a saturated carbon", "heat_of_reaction_ev": -1.175}
{"reaction": "CC(=O)CC(CCc1ccccc1)OC(C)=O + O[N+](=O)[O-] = CC(=O)CC(CCc1cccc([N+](=O)[O-])c1)OC(C)=O + O", "type": "nitration of the aromatic ring with nitric acid", "heat_of_reaction_ev": -1.343}
{"reaction": "CC(=O)CC(CCc1ccccc1)OC(C)=O + CO = COC(C)(O)CC(CCc1ccccc1)OC(C)=O", "type": "addition of methanol to the carbonyl group", "heat_of_reaction_ev": -0.446}
{"reaction": "CC(=O)CC(CCc1ccccc1)OC(C)=O + NO = CC(=O)OC(CCc1ccccc1)CC(C)=NO + O", "type": "oxime formation", "heat_of_reaction_ev": -0.494}
{"reaction": "CC(=O)CC(CCc1ccccc1)OC(C)=O + CN = CN=C(C)CC(CCc1ccccc1)OC(C)=O + O", "type": "imine formation with methylamine", "heat_of_reaction_ev": -0.053}
{"reaction": "CC(=O)CC(CCc1ccccc1)OC(C)=O + C = CC=O + CCC(CCc1ccccc1)OC(C)=O", "type": "exchange of groups with methane", "heat_of_reaction_ev": 0.422}
{"reaction": "N#Cc1ccc(C2CC2)c(O)c1 + [H][H] = CC(C)c1ccc(C#N)cc1O", "type": "opening of the three-membered ring with hydrogen", "heat_of_reaction_ev": -1.521}
{"reaction": "N#Cc1ccc(C2CC2)c(O)c1 + O[N+](=O)[O-] = N#Cc1ccc(C2CC2)c(O)c1[N+](=O)[O-] + O", "type": "nitration of the aromatic ring with nitric acid", "heat_of_reaction_ev": -1.090}
{"reaction": "N#Cc1ccc(C2CC2)c(O)c1 + O = NC(=O)c1ccc(C2CC2)c(O)c1", "type": "addition of water to the C≡N bond", "heat_of_reaction_ev": -0.753}
{"reaction": "N#Cc1ccc(C2CC2)c(O)c1 + ClCl = N#Cc1ccc(C2(Cl)CC2)c(O)c1 + Cl", "type": "chlorination of a saturated carbon", "heat_of_reaction_ev": -1.227}
{"reaction": "N#Cc1ccc(C2CC2)c(O)c1 + ClCl = N#Cc1ccc(C2CC2Cl)c(O)c1 + Cl", "type": "chlorination of a saturated carbon", "heat_of_reaction_ev": -1.201}
{"reaction": "N#Cc1ccc(C2CC2)c(O)c1 + ClCl = N#Cc1cc(O)c(C2CC2)cc1Cl + Cl", "type": "chlorination of the aromatic ring", "heat_of_reaction_ev": -1.166}
{"reaction": "N#Cc1ccc(C2CC2)c(O)c1 + [H][H] = CCCc1ccc(C#N)cc1O", "type": "opening of the three-membered ring with hydrogen", "heat_of_reaction_ev": -1.526}
{"reaction": "N#Cc1ccc(C2CC2)c(O)c1 + C = C#N + Cc1ccc(C2CC2)c(O)c1", "type": "exchange of groups with methane", "heat_of_reaction_ev": 0.397}
{"reaction": "O=[N+]([O-])C1CCCN1 + 3 [H][H] = NC1CCCN1 + 2 O", "type": "reduction of the nitro group with hydrogen", "heat_of_reaction_ev": -4.370}
{"reaction": "O=[N+]([O-])C1CCCN1 + ClCl = O=[N+]([O-])C1NCCC1Cl + Cl", "type": "chlorination of a saturated carbon", "heat_of_reaction_ev": -1.178}
{"reaction": "O=[N+]([O-])C1CCCN1 + ClCl = O=[N+]([O-])C1CCC(Cl)N1 + Cl", "type": "chlorination of a saturated carbon", "heat_of_reaction_ev": -1.445}
{"reaction": "CC(=O)CC1CN1CC(C)=O + ClCl = CC(=O)CN1CC1(Cl)CC(C)=O + Cl", "type": "chlorination of a saturated carbon", "heat_of_reaction_ev": -1.316}
{"reaction": "CC(=O)CC1CN1CC(C)=O + [H][H] = CC(=O)CN1CC1CC(C)O", "type": "hydrogenation of the C=O bond", "heat_of_reaction_ev": -0.584}
{"reaction": "CC(=O)CC1CN1CC(C)=O + C#N = CC(=O)CN1CC1CC(C)(O)C#N", "type": "addition of hydrogen cyanide to the carbonyl group", "heat_of_reaction_ev": -0.601}
{"reaction": "CC(=O)CC1CN1CC(C)=O + CO = COC(C)(O)CN1CC1CC(C)=O", "type": "addition of methanol to the carbonyl group", "heat_of_reaction_ev": -0.467}
{"reaction": "CC(=O)CC1CN1CC(C)=O + NO = CC(=O)CN1CC1CC(C)=NO + O", "type": "oxime formation", "heat_of_reaction_ev": -0.456}
{"reaction": "CC(=O)CC1CN1CC(C)=O + O = CC(=O)CC1CN1CC(C)(O)O", "type": "hydration of the carbonyl group", "heat_of_reaction_ev": -0.381}
{"reaction": "CC(=O)CC1CN1CC(C)=O + C = CC=O + CCC1CN1CC(C)=O", "type": "exchange of groups with methane", "heat_of_reaction_ev": 0.422}
{"reaction": "CC(=O)CC1CN1CC(C)=O + CN = CN=C(C)CN1CC1CC(C)=O + O", "type": "imine formation with methylamine", "heat_of_reaction_ev": -0.076}